# Conformers of OCCC/C(=N\O)c1ccncc1, computed (isolated molecules, atoms numbered as in the SMILES, hydrogens last, ±0.4 kJ/mol)

conformer: shape, relative energy (kJ/mol)
1: H14-O1-C2-C3 77°; O1-C2-C3-C4 -61°; C2-C3-C4-C5 -61°; C3-C4-C5-N6 100°; C5-N6-O7-H21 178°; hydrogen bond O1-H···O7 2.05 Å, 0.0
2: H14-O1-C2-C3 175°; O1-C2-C3-C4 64°; C2-C3-C4-C5 68°; C3-C4-C5-N6 75°; C5-N6-O7-H21 179°, 5.0
3: H14-O1-C2-C3 -68°; O1-C2-C3-C4 -62°; C2-C3-C4-C5 -69°; C3-C4-C5-N6 -75°; C5-N6-O7-H21 -178°, 5.7
4: H14-O1-C2-C3 -176°; O1-C2-C3-C4 65°; C2-C3-C4-C5 -169°; C3-C4-C5-N6 -86°; C5-N6-O7-H21 -179°, 6.1